## Enthalpies of homolysis (calculated, isolated molecules, 298.15 K, ±0.5 kcal/mol)

### CC(=O)NCSCN

bond  radicals formed                         enthalpy of homolysis (kcal/mol)
N-H   CC(=O)[N]CSCN + hydrogen atom ([H])     107.3
N-H   CC(=O)NCSC[NH] + hydrogen atom ([H])    99.7
C-H   [CH2]C(=O)NCSCN + hydrogen atom ([H])   98.5
C-N   acetyl radical (C[C]=O) + [NH]CSCN      97.4
C-H   CC(=O)N[CH]SCN + hydrogen atom ([H])    90.6
C-N   CC([NH])=O + [CH2]SCN                   88.8
C-C   methyl radical ([CH3]) + NCSCN[C]=O     88.6
C-H   CC(=O)NCS[CH]N + hydrogen atom ([H])    87.9
C-N   [CH2]SCNC(C)=O + amino radical ([NH2])  80.5
C-S   CC(=O)NC[S] + [CH2]N                    69.7
C-S   [CH2]NC(C)=O + NC[S]                    68.5

### CC(=O)NCSCO

bond  radicals formed                           enthalpy of homolysis (kcal/mol)
N-H   CC(=O)[N]CSCO + hydrogen atom ([H])       107.9
O-H   CC(=O)NCSC[O] + hydrogen atom ([H])       106.4
C-H   [CH2]C(=O)NCSCO + hydrogen atom ([H])     101.2
C-N   acetyl radical (C[C]=O) + [NH]CSCO        97.3
C-N   CC([NH])=O + [CH2]SCO                     92.8
C-H   CC(=O)N[CH]SCO + hydrogen atom ([H])      92.4
C-O   [CH2]SCNC(C)=O + hydroxyl radical ([OH])  91.5
C-C   methyl radical ([CH3]) + O=[C]NCSCO       91.2
C-H   CC(=O)NCS[CH]O + hydrogen atom ([H])      90.6
C-S   CC(=O)NC[S] + [CH2]O                      76.5
C-S   [CH2]NC(C)=O + OC[S]                      71.7

### CC(=O)NCSCS(C)(=O)=O

bond  radicals formed                                 enthalpy of homolysis (kcal/mol)
N-H   CC(=O)[N]CSCS(C)(=O)=O + hydrogen atom ([H])    110.6
C-H   [CH2]S(=O)(=O)CSCNC(C)=O + hydrogen atom ([H])  104.8
C-N   acetyl radical (C[C]=O) + CS(=O)(=O)CSC[NH]     99.0
C-H   [CH2]C(=O)NCSCS(C)(=O)=O + hydrogen atom ([H])  98.2
C-H   CC(=O)NCS[CH]S(C)(=O)=O + hydrogen atom ([H])   93.5
C-N   CC([NH])=O + [CH2]SCS(C)(=O)=O                  92.9
C-H   CC(=O)N[CH]SCS(C)(=O)=O + hydrogen atom ([H])   90.0
C-C   methyl radical ([CH3]) + CS(=O)(=O)CSCN[C]=O    89.5
C-S   CC(=O)NC[S] + [CH2]S(C)(=O)=O                   80.4
C-S   CC(=O)NCSC[S](=O)=O + methyl radical ([CH3])    73.4
C-S   [CH2]NC(C)=O + CS(=O)(=O)C[S]                   73.0
C-S   [CH2]SCNC(C)=O + C[S](=O)=O                     67.2